# Geometry (computed, gas phase, Å, at the energy minimum)

## ONc1ncnc(/N=N/[C@]23CCCCCC[C@@H]2NCC3)n1, C13H21N7O

Rotational constants (GHz): 0.534, 0.171, 0.156

42
ONc1ncnc(/N=N/[C@]23CCCCCC[C@@H]2NCC3)n1
O 2.8922 4.0806 -3.5587
N 3.7072 2.9466 -3.5611
C 3.4551 2.0033 -2.6310
N 4.3899 1.0559 -2.4446
C 4.0251 0.1242 -1.5839
N 2.8617 0.0530 -0.9198
C 2.0502 1.0651 -1.1836
N 0.8297 1.1354 -0.4508
N 0.0323 0.2521 -0.7977
C -1.2578 0.2590 -0.0775
C -1.2698 1.0884 1.1972
C -0.4026 0.5823 2.3527
C -1.0210 -0.5315 3.2236
C -0.3427 -1.8999 3.1296
C -0.7475 -2.7823 1.9531
C -0.5260 -2.1901 0.5623
C -1.6316 -1.2394 0.0879
N -2.1676 -1.6537 -1.2084
C -2.9786 -0.5193 -1.6461
C -2.2875 0.7576 -1.1217
N 2.2753 2.0806 -2.0054
H 2.1858 3.8295 -2.9381
H 4.6697 3.1814 -3.7377
H 4.7389 -0.6654 -1.3903
H -2.3089 1.1476 1.5319
H -0.9682 2.1037 0.9378
H -0.1949 1.4409 2.9921
H 0.5696 0.2605 1.9760
H -0.9664 -0.2117 4.2650
H -2.0877 -0.6342 3.0049
H -0.5546 -2.4566 4.0452
H 0.7409 -1.7498 3.1089
H -0.1803 -3.7123 2.0270
H -1.8012 -3.0599 2.0526
H -0.4962 -3.0116 -0.1549
H 0.4528 -1.7085 0.5122
H -2.4686 -1.2683 0.7938
H -1.3801 -1.7541 -1.8410
H -3.9702 -0.6164 -1.2023
H -3.0960 -0.5276 -2.7271
H -2.9887 1.4461 -0.6516
H -1.7816 1.2986 -1.9206

## N#C[C@H]1C[C@H](C(=O)Nc2csnn2)CCN(/C=N/O)C1, C11H14N6O2S

Rotational constants (GHz): 0.602, 0.197, 0.163

34
N#C[C@H]1C[C@H](C(=O)Nc2csnn2)CCN(/C=N/O)C1
N 3.8403 -1.2407 2.3755
C 2.7464 -1.4384 2.0545
C 1.3748 -1.6797 1.6004
C 0.5666 -0.3718 1.5656
C 1.1722 0.7521 0.7067
C 0.1498 1.8533 0.4399
O 0.3340 3.0034 0.7983
N -0.9789 1.4597 -0.2191
C -2.0678 2.2693 -0.4880
C -2.2272 3.6200 -0.3046
S -3.7863 4.0021 -0.8214
N -4.1572 2.4349 -1.2423
N -3.1662 1.6389 -1.0098
C 1.8913 0.2623 -0.5610
C 1.1565 -0.7076 -1.4837
N 0.5867 -1.8692 -0.8033
C -0.7740 -2.0283 -0.7381
N -1.5651 -1.1290 -1.1851
O -2.9116 -1.4955 -1.0848
C 1.3809 -2.4685 0.2383
H 0.9102 -2.3180 2.3535
H -0.4392 -0.6195 1.2332
H 0.4687 -0.0054 2.5880
H 1.9333 1.2559 1.3020
H -1.0970 0.5000 -0.5535
H -1.5106 4.3146 0.0922
H 2.8223 -0.2052 -0.2341
H 2.1921 1.1278 -1.1543
H 0.3539 -0.2177 -2.0264
H 1.8758 -1.0702 -2.2221
H -1.1365 -2.9488 -0.2873
H -3.3462 -0.6416 -1.2259
H 2.4030 -2.5651 -0.1247
H 1.0050 -3.4741 0.4215

## N#C[C@H]1C[C@H](C(=O)Nc2csnn2)CCN(/C=N\O)C1, C11H14N6O2S

Rotational constants (GHz): 0.718, 0.140, 0.128

34
N#C[C@H]1C[C@H](C(=O)Nc2csnn2)CCN(/C=N\O)C1
N -2.2010 2.2068 -1.5553
C -2.1526 1.2337 -0.9307
C -1.9797 0.0307 -0.1118
C -0.5885 -0.5518 -0.3855
C 0.5625 0.3257 0.1488
C 1.7448 0.1931 -0.7942
O 2.6631 -0.5820 -0.6070
N 1.6649 0.9905 -1.9025
C 2.5677 0.9707 -2.9584
C 3.7070 0.2228 -3.1136
S 4.3646 0.6479 -4.6080
N 3.1575 1.7514 -4.9502
N 2.2919 1.8107 -3.9972
C 0.9775 -0.0689 1.5630
C -0.0936 0.2087 2.6112
N -1.4048 -0.3596 2.3135
C -1.5918 -1.6722 2.6510
N -2.4895 -2.5417 2.3585
O -3.4768 -2.0373 1.4678
C -2.2201 0.3892 1.3791
H -2.7233 -0.7047 -0.4138
H -0.4922 -0.6877 -1.4634
H -0.5282 -1.5421 0.0659
H 0.2441 1.3743 0.1333
H 0.8800 1.6135 -2.0172
H 4.1199 -0.4974 -2.4329
H 1.2350 -1.1291 1.5606
H 1.8837 0.4701 1.8451
H 0.2352 -0.1776 3.5759
H -0.2292 1.2849 2.7294
H -0.8368 -2.0646 3.3207
H -4.0467 -2.8019 1.3708
H -1.9746 1.4386 1.5370
H -3.2702 0.2554 1.6097

## N#C[C@H]1C[C@@H](C(=O)Nc2csnn2)CCN(/C=N/O)C1, C11H14N6O2S

Rotational constants (GHz): 0.489, 0.154, 0.127

34
N#C[C@H]1C[C@@H](C(=O)Nc2csnn2)CCN(/C=N/O)C1
N 3.4099 -0.7988 3.6779
C 2.5453 -0.4460 2.9955
C 1.4137 -0.0268 2.1636
C 1.3155 -0.9027 0.9067
C 0.3122 -0.3406 -0.1039
C 0.7601 -0.6416 -1.5225
O 1.4792 -1.5777 -1.8147
N 0.2442 0.2116 -2.4585
C 0.4099 0.0849 -3.8311
C 1.1392 -0.8371 -4.5375
S 0.9344 -0.4645 -6.1702
N -0.0619 0.8391 -5.8640
N -0.2449 1.0032 -4.5981
C -1.1120 -0.8908 0.0556
C -1.6320 -0.8247 1.4990
N -1.0716 0.2379 2.3120
C -1.3811 1.5355 2.0188
N -2.1540 1.8372 1.0417
O -2.3776 3.2373 1.0545
C 0.1441 -0.0376 3.0386
H 1.6076 1.0027 1.8497
H 1.0538 -1.9260 1.1838
H 2.2983 -0.9582 0.4419
H 0.2649 0.7466 0.0095
H -0.3484 0.9709 -2.1652
H 1.7314 -1.6450 -4.1510
H -1.1278 -1.9325 -0.2725
H -1.7812 -0.3304 -0.5950
H -2.7141 -0.6974 1.4806
H -1.4120 -1.7552 2.0207
H -0.9614 2.2974 2.6704
H -2.9837 3.3527 0.3207
H 0.0451 -1.0185 3.5046
H 0.2550 0.6952 3.8382

## CC(=O)N[C@H]1CC[C@@H]1CCl, C7H12ClNO

Rotational constants (GHz): 1.728, 0.629, 0.492

22
CC(=O)N[C@H]1CC[C@@H]1CCl
C 0.0639 2.6064 2.2207
C 0.5007 1.4163 1.4045
O 1.6633 1.2405 1.0789
N -0.4733 0.5320 1.0658
C -0.1721 -0.6361 0.2828
C -1.3122 -1.6281 0.0183
C -0.6946 -1.8750 -1.3783
C 0.0241 -0.5149 -1.2482
C 1.4326 -0.3722 -1.7511
Cl 1.4802 -0.5503 -3.5352
H 0.4742 3.5063 1.7706
H -1.0174 2.6971 2.2985
H 0.4842 2.5112 3.2199
H -1.4316 0.7474 1.2713
H 0.6944 -1.1353 0.7179
H -1.4235 -2.4676 0.6993
H -2.2651 -1.1043 -0.0704
H -1.3703 -2.0101 -2.2169
H 0.0215 -2.6960 -1.3591
H -0.6076 0.2861 -1.6358
H 1.8544 0.5971 -1.5080
H 2.0744 -1.1506 -1.3454